Bond strengths (computed, isolated molecules, 298.15 K, from a machine-learned potential, ±0.02 eV)

O=C(O)OCC1CCC1:

{"bond": "C-O", "radicals_formed": "O=[C]OCC1CCC1 + hydroxyl radical ([OH])", "bond_dissociation_enthalpy_ev": 4.839}
{"bond": "O-H", "radicals_formed": "[O]C(=O)OCC1CCC1 + hydrogen atom ([H])", "bond_dissociation_enthalpy_ev": 4.766}
{"bond": "C-O", "radicals_formed": "O=[C]O + [O]CC1CCC1", "bond_dissociation_enthalpy_ev": 4.403}
{"bond": "C-H", "radicals_formed": "O=C(O)OCC1[CH]CC1 + hydrogen atom ([H])", "bond_dissociation_enthalpy_ev": 4.366}
{"bond": "C-H", "radicals_formed": "O=C(O)OCC1C[CH]C1 + hydrogen atom ([H])", "bond_dissociation_enthalpy_ev": 4.334}
{"bond": "C-H", "radicals_formed": "O=C(O)OC[C]1CCC1 + hydrogen atom ([H])", "bond_dissociation_enthalpy_ev": 4.280}
{"bond": "C-H", "radicals_formed": "O=C(O)O[CH]C1CCC1 + hydrogen atom ([H])", "bond_dissociation_enthalpy_ev": 4.219}
{"bond": "C-C", "radicals_formed": "[CH2]OC(=O)O + [CH]1CCC1", "bond_dissociation_enthalpy_ev": 3.964}
{"bond": "C-O", "radicals_formed": "[O]C(=O)O + [CH2]C1CCC1", "bond_dissociation_enthalpy_ev": 3.883}

O=C(O)OCCCl:

{"bond": "C-O", "radicals_formed": "O=[C]OCCCl + hydroxyl radical ([OH])", "bond_dissociation_enthalpy_ev": 4.865}
{"bond": "O-H", "radicals_formed": "[O]C(=O)OCCCl + hydrogen atom ([H])", "bond_dissociation_enthalpy_ev": 4.804}
{"bond": "C-O", "radicals_formed": "O=[C]O + [O]CCCl", "bond_dissociation_enthalpy_ev": 4.388}
{"bond": "C-H", "radicals_formed": "O=C(O)OC[CH]Cl + hydrogen atom ([H])", "bond_dissociation_enthalpy_ev": 4.232}
{"bond": "C-H", "radicals_formed": "O=C(O)O[CH]CCl + hydrogen atom ([H])", "bond_dissociation_enthalpy_ev": 4.215}
{"bond": "C-O", "radicals_formed": "[O]C(=O)O + [CH2]CCl", "bond_dissociation_enthalpy_ev": 3.838}
{"bond": "C-C", "radicals_formed": "[CH2]OC(=O)O + [CH2]Cl", "bond_dissociation_enthalpy_ev": 3.817}
{"bond": "C-Cl", "radicals_formed": "[CH2]COC(=O)O + chlorine atom ([Cl])", "bond_dissociation_enthalpy_ev": 3.657}

O=C(O)OCCc1ccccc1:

{"bond": "C-H", "radicals_formed": "O=C(O)OCCc1cc[c]cc1 + hydrogen atom ([H])", "bond_dissociation_enthalpy_ev": 4.899}
{"bond": "C-H", "radicals_formed": "O=C(O)OCCc1c[c]ccc1 + hydrogen atom ([H])", "bond_dissociation_enthalpy_ev": 4.885}
{"bond": "C-H", "radicals_formed": "O=C(O)OCCc1[c]cccc1 + hydrogen atom ([H])", "bond_dissociation_enthalpy_ev": 4.884}
{"bond": "C-O", "radicals_formed": "O=[C]OCCc1ccccc1 + hydroxyl radical ([OH])", "bond_dissociation_enthalpy_ev": 4.852}
{"bond": "O-H", "radicals_formed": "[O]C(=O)OCCc1ccccc1 + hydrogen atom ([H])", "bond_dissociation_enthalpy_ev": 4.776}
{"bond": "C-C", "radicals_formed": "[CH2]COC(=O)O + phenyl radical ([c]1ccccc1)", "bond_dissociation_enthalpy_ev": 4.515}
{"bond": "C-O", "radicals_formed": "O=[C]O + [O]CCc1ccccc1", "bond_dissociation_enthalpy_ev": 4.430}
{"bond": "C-H", "radicals_formed": "O=C(O)O[CH]Cc1ccccc1 + hydrogen atom ([H])", "bond_dissociation_enthalpy_ev": 4.313}
{"bond": "C-O", "radicals_formed": "[O]C(=O)O + [CH2]Cc1ccccc1", "bond_dissociation_enthalpy_ev": 3.953}
{"bond": "C-H", "radicals_formed": "O=C(O)OC[CH]c1ccccc1 + hydrogen atom ([H])", "bond_dissociation_enthalpy_ev": 3.897}
{"bond": "C-C", "radicals_formed": "[CH2]OC(=O)O + benzyl radical ([CH2]c1ccccc1)", "bond_dissociation_enthalpy_ev": 3.416}